Reaction enthalpies from bond strengths (computed, isolated molecules, 298.15 K, bond dissociation enthalpies in kJ/mol, ±2 kJ/mol)

COC(=O)CC(N)CC(=O)O + water, O -> NC(CC(=O)O)CC(=O)O + methanol, CO
Broken: C-O in COC(=O)CC(N)CC(=O)O 422.5, O-H in water, O 496.4
Formed: C-O in NC(CC(=O)O)CC(=O)O 459.4, O-H in methanol, CO 438.1
ΔH = 918.9 - 897.5 = 21.4 kJ/mol